## Calculated geometry (gas phase, Å, at the energy minimum)

21
C6H11NO3
C 2.5477 -0.1808 -0.2177
C -1.2313 -0.3143 0.0124
H -2.3908 -0.0202 -1.7461
O -0.5305 1.9079 2.6184
C -1.2093 1.1351 0.4573
N -1.6010 -1.9492 -1.8579
H -2.3970 -2.3707 -1.3971
O 1.3913 0.5971 0.0127
C -0.2329 1.3471 1.5920
H -2.2024 1.4216 0.8032
H -0.9322 1.7759 -0.3813
H 2.6595 -0.2832 -1.2929
C 1.1627 0.7947 1.3882
H 1.8863 1.4878 1.8249
H 1.2141 -0.1556 1.9320
H -0.7963 -2.4603 -1.5177
H 3.4365 0.3051 0.1923
H 2.4428 -1.1704 0.2355
H -0.6674 -0.0861 -2.0006
C -1.4878 -0.5653 -1.4599
O -1.0618 -1.2162 0.8024

Structure: COCC(=O)CC(=O)CN

22
C7H11F2NS
F 1.0133 -1.1829 -3.2133
H 1.6317 -0.5497 0.7546
F 2.5652 -0.6384 -1.7699
C 1.2472 -0.4680 -2.0774
H 1.4310 1.6175 0.5290
H 0.0103 0.7781 2.8900
H 1.0847 0.5849 -2.2929
C -0.4673 -0.6479 1.3529
H -1.3170 0.1895 -1.5562
N 0.5725 1.2002 0.2020
H -0.1822 -1.4713 2.0027
C -0.5517 1.6918 1.0156
H -1.4501 1.7501 0.3996
C -1.0937 -0.8293 -1.2380
C -0.7431 0.6480 2.1089
H -1.4571 -1.5275 -1.9869
H -1.7298 0.6670 2.5666
H -0.3364 2.6891 1.3927
S -1.8972 -1.1904 0.3476
C 0.6555 -0.2658 0.3613
C 0.3914 -0.9922 -0.9565
H 0.6228 -2.0528 -0.8326

Structure: FC(F)[C@@H]1CS[C@@H]2CCN[C@@H]21